Calculated isomers (gas phase, 298.15 K):

C5H10N4O4 (±0.02 eV)

{"isomer": "CC(=O)NCNC(=O)NC[N+](=O)[O-]", "delta_h_relative_to_the_lowest_isomer_listed_ev": 0.000}
{"isomer": "CC(=O)N[C@H](N)C(=O)NC[N+](=O)[O-]", "delta_h_relative_to_the_lowest_isomer_listed_ev": 0.175}
{"isomer": "CC(=O)NCNC(=O)[C@H](N)[N+](=O)[O-]", "delta_h_relative_to_the_lowest_isomer_listed_ev": 0.307}
{"isomer": "NC[C@H](C(=O)NCC(N)=O)[N+](=O)[O-]", "delta_h_relative_to_the_lowest_isomer_listed_ev": 0.362}

C3H10FNSi (±0.013 eV)

{"isomer": "NC[C@H](F)C[SiH3]", "delta_h_relative_to_the_lowest_isomer_listed_ev": 0.000}
{"isomer": "N[C@H](CF)C[SiH3]", "delta_h_relative_to_the_lowest_isomer_listed_ev": 0.044}
{"isomer": "NC[C@H]([SiH3])CF", "delta_h_relative_to_the_lowest_isomer_listed_ev": 0.214}

C14H24N2OS (±0.012 eV)

{"isomer": "CS[C@H]1C[C@H]2CCC[C@@H]3CC[C@H]3[C@H]2N[C@H]1C(N)=O", "delta_h_relative_to_the_lowest_isomer_listed_ev": 0.000}
{"isomer": "CS[C@H]1C[C@@H]2CCC[C@H]3CC[C@H]3[C@H]2N[C@H]1C(N)=O", "delta_h_relative_to_the_lowest_isomer_listed_ev": 0.021}
{"isomer": "CS[C@H]1C[C@H]2CCC[C@@H]3CC[C@@H]3[C@@H]2N[C@@H]1C(N)=O", "delta_h_relative_to_the_lowest_isomer_listed_ev": 0.064}
{"isomer": "CS[C@H]1C[C@H]2CCC[C@@H]3CC[C@H]3[C@H]2N[C@@H]1C(N)=O", "delta_h_relative_to_the_lowest_isomer_listed_ev": 0.137}

C6H13N (±0.007 eV)

{"isomer": "CC/C=N/CCC", "delta_h_relative_to_the_lowest_isomer_listed_ev": 0.000}
{"isomer": "CC/C=N\\CCC", "delta_h_relative_to_the_lowest_isomer_listed_ev": 0.184}